Calculated isomers (gas phase, 298.15 K):

**C11H11ClOSSi (±0.7 kcal/mol)**

| isomer | ΔH relative to the lowest isomer listed (kcal/mol) |
| --- | --- |
| Clc1ccc(CO[SiH2]c2cccs2)cc1 | 0.0 |
| Clc1ccc([SiH2]OCc2cccs2)cc1 | 3.9 |

**C8H19N5 (±0.2 kcal/mol)**

| isomer | ΔH relative to the lowest isomer listed (kcal/mol) |
| --- | --- |
| NN[C@]1(N)CCN[C@@H]2CNCC[C@@H]21 | 0.0 |
| NN[C@]1(N)CCN[C@@H]2CNCC[C@H]21 | 1.0 |
| NN[C@]1(N)CCN[C@H]2CNCC[C@@H]21 | 1.1 |
| NN[C@]1(N)CCN[C@H]2CNCC[C@H]21 | 2.8 |